Bond lengths and angles of OCC[C@@H]1CC[C@]2(OC(F)(F)F)CC[C@H]2C1 (calculated, isolated molecules, atoms numbered as in the SMILES, hydrogens last)

bond: length (Å)
- O1-C2: 1.422
- C2-C3: 1.514
- C3-C4: 1.534
- C4-C5: 1.545
- C5-C6: 1.544
- C6-C7: 1.509
- C7-O8: 1.466
- O8-C9: 1.332
- C9-F10: 1.328
- C9-F11: 1.339
- C9-F12: 1.343
- C7-C13: 1.546
- C13-C14: 1.560
- C14-C15: 1.544
- C15-C16: 1.508
- C16-C4: 1.547
- C15-C7: 1.525

angle: value (degrees)
- O1-C2-C3: 108.1
- C2-C3-C4: 114.1
- C3-C4-C5: 112.4
- C3-C4-C16: 110.9
- C5-C4-C16: 112.3
- C4-C5-C6: 115.9
- C5-C6-C7: 107.2
- C6-C7-O8: 110.5
- C6-C7-C13: 131.1
- C6-C7-C15: 111.3
- O8-C7-C13: 106.9
- O8-C7-C15: 105.2
- C13-C7-C15: 87.2
- C7-O8-C9: 119.0